Computed enthalpies of isomers of C4H7NO3 (gas phase, 298.15 K, ±0.18 kcal/mol):

{"isomer": "O=C(CCO)/N=C\\O", "enthalpy_above_the_lowest_of_these_kcal_per_mol": 0.0}
{"isomer": "O=C(CCO)/N=C/O", "enthalpy_above_the_lowest_of_these_kcal_per_mol": 2.9}